Enthalpies of homolysis (computed, gas phase, 298.15 K, some bonds left out, ±0.5 kcal/mol)

NCc1cccc(S(=O)(=O)NCC=O)c1:

| bond | radicals formed | enthalpy of homolysis (kcal/mol) |
| --- | --- | --- |
| C-N | amino radical, [NH2] + [CH2]c1cccc(S(=O)(=O)NCC=O)c1 | 74.1 |
| C-C | [CH2]N + O=CCNS(=O)(=O)c1c[c]ccc1 | 96.4 |
| C-S | NCc1c[c]ccc1 + O=CCN[S](=O)=O | 86.2 |
| N-S | NCc1cccc([S](=O)=O)c1 + [NH]CC=O | 74.3 |
| C-N | [NH]S(=O)(=O)c1cccc(CN)c1 + [CH2]C=O | 82.9 |
| C-C | [CH2]NS(=O)(=O)c1cccc(CN)c1 + formyl radical, [CH]=O | 78.9 |
| N-H | [NH]Cc1cccc(S(=O)(=O)NCC=O)c1 + hydrogen atom, [H] | 99.8 |
| C-H | N[CH]c1cccc(S(=O)(=O)NCC=O)c1 + hydrogen atom, [H] | 79.7 |
| C-H | NCc1[c]ccc(S(=O)(=O)NCC=O)c1 + hydrogen atom, [H] | 112.8 |
| C-H | NCc1c[c]cc(S(=O)(=O)NCC=O)c1 + hydrogen atom, [H] | 112.9 |
| C-H | NCc1cc[c]c(S(=O)(=O)NCC=O)c1 + hydrogen atom, [H] | 114.9 |
| N-H | NCc1cccc(S(=O)(=O)[N]CC=O)c1 + hydrogen atom, [H] | 104.9 |
| C-H | NCc1cccc(S(=O)(=O)N[CH]C=O)c1 + hydrogen atom, [H] | 80.9 |
| C-H | NCc1cccc(S(=O)(=O)NC[C]=O)c1 + hydrogen atom, [H] | 90.6 |
| C-H | NCc1[c]c(S(=O)(=O)NCC=O)ccc1 + hydrogen atom, [H] | 113.8 |

CC(=O)CC(O)c1ccncc1:

| bond | radicals formed | enthalpy of homolysis (kcal/mol) |
| --- | --- | --- |
| C-C | methyl radical, [CH3] + O=[C]CC(O)c1ccncc1 | 86.3 |
| C-C | acetyl radical, C[C]=O + [CH2]C(O)c1ccncc1 | 87.3 |
| C-C | [CH2]C(C)=O + O[CH]c1ccncc1 | 71.6 |
| C-O | CC(=O)C[CH]c1ccncc1 + hydroxyl radical, [OH] | 86.3 |
| C-C | CC(=O)C[CH]O + [c]1ccncc1 | 98.6 |
| C-H | [CH2]C(=O)CC(O)c1ccncc1 + hydrogen atom, [H] | 96.4 |
| C-H | CC(=O)[CH]C(O)c1ccncc1 + hydrogen atom, [H] | 94.9 |
| C-H | CC(=O)C[C](O)c1ccncc1 + hydrogen atom, [H] | 85.3 |
| O-H | CC(=O)CC([O])c1ccncc1 + hydrogen atom, [H] | 108.8 |
| C-H | CC(=O)CC(O)c1[c]cncc1 + hydrogen atom, [H] | 112.5 |
| C-H | CC(=O)CC(O)c1c[c]ncc1 + hydrogen atom, [H] | 107.3 |

N#CCC(CN)c1ccc([N+](=O)[O-])cc1:

| bond | radicals formed | enthalpy of homolysis (kcal/mol) |
| --- | --- | --- |
| C-C | [C]#N + [CH2]C(CN)c1ccc([N+](=O)[O-])cc1 | 120.6 |
| C-C | [CH2]C#N + NC[CH]c1ccc([N+](=O)[O-])cc1 | 70.8 |
| C-C | N#CC[CH]c1ccc([N+](=O)[O-])cc1 + [CH2]N | 72.1 |
| C-N | [CH2]C(CC#N)c1ccc([N+](=O)[O-])cc1 + amino radical, [NH2] | 87.3 |
| C-C | N#CC[CH]CN + O=[N+]([O-])c1cc[c]cc1 | 103.7 |
| C-H | N#C[CH]C(CN)c1ccc([N+](=O)[O-])cc1 + hydrogen atom, [H] | 93.6 |
| C-H | N#CC[C](CN)c1ccc([N+](=O)[O-])cc1 + hydrogen atom, [H] | 89.2 |
| C-H | N#CCC([CH]N)c1ccc([N+](=O)[O-])cc1 + hydrogen atom, [H] | 91.9 |
| N-H | N#CCC(C[NH])c1ccc([N+](=O)[O-])cc1 + hydrogen atom, [H] | 100.0 |
| C-H | N#CCC(CN)c1[c]cc([N+](=O)[O-])cc1 + hydrogen atom, [H] | 113.2 |
| C-H | N#CCC(CN)c1c[c]c([N+](=O)[O-])cc1 + hydrogen atom, [H] | 115.6 |

CC#CC1CCC(Cl)C1:

| bond | radicals formed | enthalpy of homolysis (kcal/mol) |
| --- | --- | --- |
| C-C | methyl radical, [CH3] + [C]#CC1CCC(Cl)C1 | 125.2 |
| C-C | [C]#CC + ClC1C[CH]CC1 | 120.9 |
| C-Cl | CC#CC1C[CH]CC1 + chlorine atom, [Cl] | 83.2 |
| C-H | [CH2]C#CC1CCC(Cl)C1 + hydrogen atom, [H] | 90.7 |
| C-H | CC#C[C]1CCC(Cl)C1 + hydrogen atom, [H] | 84.8 |
| C-H | CC#CC1[CH]CC(Cl)C1 + hydrogen atom, [H] | 97.7 |
| C-H | CC#CC1C[CH]C(Cl)C1 + hydrogen atom, [H] | 95.5 |
| C-H | CC#CC1CC[C](Cl)C1 + hydrogen atom, [H] | 95.2 |
| C-H | CC#CC1[CH]C(Cl)CC1 + hydrogen atom, [H] | 97.1 |

CC1CSC(C=O)SC1CO:

| bond | radicals formed | enthalpy of homolysis (kcal/mol) |
| --- | --- | --- |
| C-C | methyl radical, [CH3] + O=CC1SC[CH]C(CO)S1 | 86.0 |
| C-C | CC1CS[CH]SC1CO + formyl radical, [CH]=O | 71.3 |
| C-C | CC1[CH]SC(C=O)SC1 + [CH2]O | 81.2 |
| C-O | [CH2]C1SC(C=O)SCC1C + hydroxyl radical, [OH] | 94.7 |
| C-H | [CH2]C1CSC(C=O)SC1CO + hydrogen atom, [H] | 103.0 |
| C-H | C[C]1CSC(C=O)SC1CO + hydrogen atom, [H] | 94.7 |
| C-H | CC1[CH]SC(C=O)SC1CO + hydrogen atom, [H] | 96.2 |
| C-H | CC1CSC([C]=O)SC1CO + hydrogen atom, [H] | 90.2 |
| C-H | CC1CSC(C=O)S[C]1CO + hydrogen atom, [H] | 91.2 |
| C-H | CC1CSC(C=O)SC1[CH]O + hydrogen atom, [H] | 95.3 |
| O-H | CC1CSC(C=O)SC1C[O] + hydrogen atom, [H] | 106.0 |

COC(Cl)CCC(=O)O:

| bond | radicals formed | enthalpy of homolysis (kcal/mol) |
| --- | --- | --- |
| C-O | methyl radical, [CH3] + [O]C(Cl)CCC(=O)O | 85.1 |
| C-O | methoxy radical, C[O] + O=C(O)CC[CH]Cl | 88.8 |
| C-Cl | CO[CH]CCC(=O)O + chlorine atom, [Cl] | 85.2 |
| C-C | CO[CH]Cl + [CH2]CC(=O)O | 90.1 |
| C-C | [CH2]C(Cl)OC + [CH2]C(=O)O | 87.4 |
| C-C | [CH2]CC(Cl)OC + O=[C]O | 93.8 |
| C-O | COC(Cl)CC[C]=O + hydroxyl radical, [OH] | 110.0 |
| C-H | [CH2]OC(Cl)CCC(=O)O + hydrogen atom, [H] | 98.5 |
| C-H | CO[C](Cl)CCC(=O)O + hydrogen atom, [H] | 96.4 |
| C-H | COC(Cl)[CH]CC(=O)O + hydrogen atom, [H] | 99.8 |
| C-H | COC(Cl)C[CH]C(=O)O + hydrogen atom, [H] | 95.3 |
| O-H | COC(Cl)CCC([O])=O + hydrogen atom, [H] | 110.4 |

C=CCBC(=C)C:

| bond | radicals formed | enthalpy of homolysis (kcal/mol) |
| --- | --- | --- |
| C-C | vinyl radical, [CH]=C + [CH2]BC(=C)C | 92.4 |
| C-B | allyl radical, [CH2]C=C + [BH]C(=C)C | 88.7 |
| C-C | C=[C]BCC=C + methyl radical, [CH3] | 87.3 |
| C-H | [CH]=CCBC(=C)C + hydrogen atom, [H] | 111.8 |
| C-H | C=[C]CBC(=C)C + hydrogen atom, [H] | 106.3 |
| C-H | C=C[CH]BC(=C)C + hydrogen atom, [H] | 78.4 |
| B-H | C=CC[B]C(=C)C + hydrogen atom, [H] | 105.4 |
| C-H | [CH]=C(C)BCC=C + hydrogen atom, [H] | 109.1 |
| C-H | [CH2]C(=C)BCC=C + hydrogen atom, [H] | 89.2 |